# Bond lengths and angles, calculated (gas phase, atoms numbered as in the SMILES, hydrogens last)

## N#Cc1cccnc1Br

bond    length (Å)
N1#C2   1.158
C2-C3   1.430
C3:C4   1.394
C4:C5   1.385
C5:C6   1.388
C6:N7   1.338
N7:C8   1.317
C8-Br9  1.882
C8:C3   1.402

angle      value (degrees)
N1-C2-C3   177.8
C2-C3-C4   120.1
C2-C3-C8   122.2
C4-C3-C8   117.7
C3-C4-C5   118.9
C4-C5-C6   118.3
C5-C6-N7   123.5
C6-N7-C8   117.7
N7-C8-Br9  116.8
N7-C8-C3   123.8
Br9-C8-C3  119.4

## N#Cc1cccnc1C1CC1

bond     length (Å)
N1#C2    1.158
C2-C3    1.433
C3:C4    1.394
C4:C5    1.383
C5:C6    1.390
C6:N7    1.332
N7:C8    1.337
C8-C9    1.475
C9-C10   1.511
C10-C11  1.490
C8:C3    1.406
C11-C9   1.512

angle       value (degrees)
N1-C2-C3    179.7
C2-C3-C4    119.7
C2-C3-C8    120.7
C4-C3-C8    119.6
C3-C4-C5    118.6
C4-C5-C6    118.0
C5-C6-N7    124.0
C6-N7-C8    118.7
N7-C8-C9    117.5
N7-C8-C3    121.1
C9-C8-C3    121.4
C8-C9-C10   118.4
C8-C9-C11   118.4
C10-C9-C11  59.0

## N#Cc1cccnc1CN

bond    length (Å)
N1#C2   1.158
C2-C3   1.433
C3:C4   1.392
C4:C5   1.385
C5:C6   1.388
C6:N7   1.336
N7:C8   1.331
C8-C9   1.517
C9-N10  1.448
C8:C3   1.405

angle      value (degrees)
N1-C2-C3   179.7
C2-C3-C4   120.1
C2-C3-C8   120.3
C4-C3-C8   119.7
C3-C4-C5   118.4
C4-C5-C6   118.2
C5-C6-N7   123.8
C6-N7-C8   118.6
N7-C8-C9   117.5
N7-C8-C3   121.4
C9-C8-C3   121.1
C8-C9-N10  115.9